## Geometry and vibrations, calculated (gas phase, Å, at the energy minimum)

### CCO[C@@H]1CC[C@@H]2CC[C@@H]21, C9H16O

Harmonic vibrations (cm^-1): 55, 80, 92, 150, 218, 245, 264, 339, 364, 410, 562, 588, 603, 740, 753, 823, 829, 834, 879, 910, 918, 961, 970, 973, 997, 1029, 1070, 1072, 1116, 1132, 1168, 1179, 1187, 1192, 1207, 1232, 1244, 1262, 1271, 1281, 1306, 1308, 1322, 1342, 1351, 1368, 1380, 1407, 1442, 1481, 1492, 1492, 1499, 1508, 1512, 1532, 2963, 2982, 3019, 3038, 3049, 3053, 3057, 3068, 3086, 3091, 3099, 3112, 3117, 3129, 3130, 3134
Zero-point energy: 6.451 eV
Entropy at 298.15 K (vibrations below 60 cm^-1 counted as 60): 409.9 J/(mol K)
Rotational constants (GHz): 2.654, 0.871, 0.745

26
CCO[C@@H]1CC[C@@H]2CC[C@@H]21 C9H16O
O 0.49 0.45 -1.37
C -1.36 -1.51 1.56
H -0.75 2.05 -0.96
H 0.95 2.46 -1.24
H 0.60 -1.90 -0.46
H -2.12 -1.61 2.33
H 2.30 -1.43 -0.34
H -0.44 3.04 -3.23
C -0.05 -0.84 2.02
C -0.28 0.31 0.99
H -1.21 -2.48 1.09
H 1.22 -2.61 1.82
H 1.67 0.84 0.26
H -0.37 1.32 1.39
H -0.04 -0.55 3.08
C -1.62 -0.34 0.57
C 0.13 1.81 -1.57
C 1.31 -1.27 0.09
C -0.17 2.00 -3.03
H 2.10 -1.11 2.09
H -2.49 0.25 0.81
H 0.71 1.75 -3.63
C 1.23 -1.55 1.59
H -0.99 1.36 -3.34
C 0.85 0.18 -0.03
H -1.66 -0.62 -0.48

### CCO[C@@H]1CC[C@@H]2CC[C@H]21, C9H16O

Harmonic vibrations (cm^-1): 61, 77, 97, 168, 210, 250, 279, 307, 360, 434, 483, 534, 620, 645, 765, 809, 824, 839, 898, 903, 919, 947, 972, 997, 1028, 1055, 1077, 1093, 1133, 1150, 1168, 1178, 1190, 1198, 1212, 1225, 1236, 1250, 1257, 1280, 1298, 1306, 1315, 1324, 1355, 1400, 1410, 1418, 1444, 1487, 1488, 1492, 1504, 1509, 1512, 1533, 2975, 2983, 2992, 3011, 3016, 3049, 3055, 3062, 3065, 3072, 3104, 3123, 3126, 3129, 3134, 3134
Zero-point energy: 6.444 eV
Entropy at 298.15 K (vibrations below 60 cm^-1 counted as 60): 411.3 J/(mol K)
Rotational constants (GHz): 2.352, 0.850, 0.665

26
CCO[C@@H]1CC[C@@H]2CC[C@H]21 C9H16O
H -1.57 1.23 -2.61
H -1.45 -1.88 0.92
C 2.17 -0.76 0.69
H -3.47 0.09 0.49
C -1.68 1.03 -0.42
H -2.70 -0.84 -0.81
H 2.41 -0.02 1.47
H 4.15 -1.60 0.62
C 0.11 1.75 -1.29
H 0.86 1.68 -2.07
C -1.39 1.83 -1.72
C -0.09 -0.20 0.81
O 0.85 -1.24 0.87
H 2.25 -0.26 -0.28
C 3.12 -1.93 0.76
H -1.84 -0.62 2.07
H 0.14 0.55 1.57
H -1.85 2.81 -1.83
H 0.36 2.56 -0.61
H 2.88 -2.66 -0.01
H -1.66 1.76 0.40
H 3.05 -2.42 1.73
H -0.33 -0.35 -1.29
C -1.52 -0.80 1.05
C -0.29 0.45 -0.54
C -2.51 -0.16 0.03

### CCO[C@@H]1CC[C@H]2CC[C@@H]21, C9H16O

Harmonic vibrations (cm^-1): 54, 82, 128, 188, 199, 249, 262, 357, 373, 425, 450, 592, 621, 716, 764, 822, 833, 834, 885, 898, 913, 920, 959, 990, 1017, 1054, 1067, 1075, 1114, 1153, 1164, 1172, 1187, 1191, 1210, 1232, 1236, 1250, 1255, 1275, 1296, 1305, 1318, 1323, 1375, 1396, 1409, 1420, 1443, 1480, 1486, 1492, 1504, 1509, 1509, 1536, 2988, 2995, 3013, 3030, 3031, 3048, 3050, 3062, 3066, 3071, 3104, 3123, 3125, 3128, 3133, 3135
Zero-point energy: 6.452 eV
Entropy at 298.15 K (vibrations below 60 cm^-1 counted as 60): 406.6 J/(mol K)
Rotational constants (GHz): 2.044, 0.990, 0.768

26
CCO[C@@H]1CC[C@H]2CC[C@@H]21 C9H16O
C -2.44 0.44 0.14
H -1.99 1.49 -1.76
C 3.11 1.35 0.40
H -1.19 -1.32 -1.19
H -1.32 -2.22 2.22
H 2.38 0.98 -1.59
H -2.98 1.08 0.84
C -1.51 1.29 -0.80
H -1.27 2.25 -0.35
H -0.79 0.08 1.43
H 2.17 -0.38 -0.48
C -0.16 0.52 -1.00
H 0.39 -2.89 -0.08
H 4.13 1.03 0.18
H -2.03 -2.61 0.64
H -3.18 -0.11 -0.45
C 2.13 0.71 -0.56
H 0.85 -1.61 1.07
O 0.83 1.18 -0.24
H 2.87 1.07 1.43
C -1.31 -1.98 1.16
C -1.42 -0.49 0.74
H 3.06 2.44 0.33
C -0.54 -0.84 -0.44
C 0.06 -1.98 0.42
H 0.14 0.51 -2.06

### CCO[C@@H]1CC[C@H]2CC[C@H]21, C9H16O

Harmonic vibrations (cm^-1): 56, 79, 121, 123, 235, 248, 258, 325, 356, 419, 504, 597, 699, 741, 758, 822, 836, 857, 873, 897, 915, 959, 964, 980, 995, 1019, 1048, 1074, 1096, 1123, 1152, 1170, 1186, 1192, 1206, 1211, 1243, 1258, 1266, 1281, 1301, 1310, 1323, 1334, 1342, 1361, 1380, 1406, 1441, 1479, 1483, 1492, 1494, 1505, 1509, 1534, 2984, 2996, 3021, 3049, 3050, 3052, 3053, 3059, 3092, 3101, 3105, 3108, 3120, 3126, 3128, 3134
Zero-point energy: 6.448 eV
Entropy at 298.15 K (vibrations below 60 cm^-1 counted as 60): 409.2 J/(mol K)
Rotational constants (GHz): 2.717, 0.822, 0.748

26
CCO[C@@H]1CC[C@H]2CC[C@H]21 C9H16O
C -1.53 0.57 0.82
C -0.38 1.07 1.70
C 1.56 -1.81 -0.75
C -2.29 1.68 0.04
H -0.68 1.90 2.33
H 2.41 -3.78 -0.75
H 1.37 -3.43 0.64
H 1.71 1.50 1.13
C -0.87 0.10 -0.52
H -0.03 0.26 2.34
H -2.30 0.86 -2.04
H -1.10 -0.91 -0.85
C 0.63 0.33 -0.34
H 0.49 2.39 0.22
H 1.12 0.59 -1.29
C 2.12 -3.01 -0.03
H 2.99 -2.73 0.55
C 0.72 1.44 0.70
H 0.66 -2.08 -1.31
O 1.26 -0.82 0.21
H -2.17 -0.14 1.33
H -3.37 1.56 0.04
H -2.05 2.69 0.35
H 2.29 -1.41 -1.47
H -0.95 1.96 -1.74
C -1.61 1.22 -1.28

### CCO[C@@H]1CC[C@@H]2CC[C@H]2[C@H]1Sc1ccc2cccnc2c1, C19H23NOS

Harmonic vibrations (cm^-1): 22, 31, 36, 52, 61, 95, 112, 132, 153, 185, 189, 216, 238, 251, 262, 269, 308, 343, 371, 385, 404, 429, 434, 479, 488, 500, 524, 531, 564, 606, 612, 653, 657, 710, 739, 777, 783, 793, 799, 821, 831, 842, 855, 891, 895, 896, 910, 917, 953, 958, 967, 972, 976, 985, 995, 1028, 1031, 1051, 1085, 1093, 1099, 1112, 1128, 1141, 1148, 1168, 1169, 1174, 1189, 1189, 1196, 1211, 1229, 1240, 1261, 1263, 1263, 1276, 1279, 1303, 1309, 1316, 1340, 1349, 1370, 1375, 1381, 1385, 1395, 1408, 1422, 1429, 1443, 1467, 1474, 1479, 1487, 1492, 1502, 1508, 1509, 1530, 1533, 1605, 1639, 1657, 2991, 3000, 3012, 3027, 3030, 3031, 3040, 3050, 3059, 3062, 3066, 3086, 3094, 3119, 3130, 3130, 3136, 3162, 3173, 3179, 3190, 3208, 3219
Zero-point energy: 10.426 eV
Entropy at 298.15 K (vibrations below 60 cm^-1 counted as 60): 601.6 J/(mol K)
Rotational constants (GHz): 0.455, 0.142, 0.135

45
CCO[C@@H]1CC[C@@H]2CC[C@H]2[C@H]1Sc1ccc2cccnc2c1 C19H23NOS
C -3.18 0.26 -1.76
H -0.08 0.35 -2.29
C 0.61 1.93 -1.03
C -0.92 -3.45 -3.50
C -1.40 1.91 -1.71
H 0.16 2.64 -3.06
O -1.76 -1.51 -2.44
H -0.57 -2.89 -1.46
H -1.25 0.65 3.85
C 4.51 0.04 4.11
H -2.23 -3.41 -1.79
H -2.13 0.99 -3.51
C -0.40 0.81 -1.35
H -3.27 2.15 -2.81
C -0.98 -0.29 -0.50
H -1.72 -3.42 -4.24
H -3.96 -0.23 -2.33
H 5.55 -0.40 2.27
H -3.65 0.70 -0.87
H 0.48 2.31 -0.01
H -0.28 3.87 -1.85
C -0.07 0.21 2.09
H -0.30 -1.13 -0.34
H -0.62 -4.49 -3.36
S -1.54 0.23 1.14
H 1.39 -0.21 0.55
N 3.54 -0.24 1.92
C 3.28 0.28 4.67
C 4.58 -0.21 2.72
H 1.67 1.75 -1.22
H 0.68 0.70 5.38
C -0.25 0.47 3.48
H -1.83 2.28 -0.77
H -0.06 -2.90 -3.89
C 1.20 -0.03 1.60
C -2.21 -0.83 -1.29
C -1.38 -2.85 -2.20
C 2.32 -0.01 2.47
C -2.52 1.39 -2.58
H 3.17 0.48 5.73
H 5.41 0.05 4.70
H -2.76 -1.53 -0.64
C 0.82 0.50 4.33
C 2.14 0.26 3.84
C -0.19 2.81 -2.04